Bond dissociation enthalpy by substituent, computed (isolated molecules, 298.15 K, ±2 kJ/mol)

| substituent | molecule | product | bond dissociation enthalpy (kJ/mol) |
| --- | --- | --- | --- |
| tert-butyl | CC(C)(C)c1cnc(C(F)(F)F)cn1 | CC(C)(C)c1cnc(C(F)(F)F)[c]n1 + [H] | 450.9 |
| isopropyl | CC(C)c1cnc(C(F)(F)F)cn1 | CC(C)c1cnc(C(F)(F)F)[c]n1 + [H] | 452.1 |
| phenyl | FC(F)(F)c1cnc(-c2ccccc2)cn1 | FC(F)(F)c1[c]nc(-c2ccccc2)cn1 + [H] | 452.6 |
| methoxycarbonyl | COC(=O)c1cnc(C(F)(F)F)cn1 | COC(=O)c1cnc(C(F)(F)F)[c]n1 + [H] | 452.7 |
| cyclopropyl | FC(F)(F)c1cnc(C2CC2)cn1 | FC(F)(F)c1[c]nc(C2CC2)cn1 + [H] | 453.0 |
| aminomethyl | NCc1cnc(C(F)(F)F)cn1 | NCc1cnc(C(F)(F)F)[c]n1 + [H] | 453.2 |
| acetyl | CC(=O)c1cnc(C(F)(F)F)cn1 | CC(=O)c1cnc(C(F)(F)F)[c]n1 + [H] | 453.4 |
| amino | Nc1cnc(C(F)(F)F)cn1 | Nc1cnc(C(F)(F)F)[c]n1 + [H] | 455.1 |
| methylthio | CSc1cnc(C(F)(F)F)cn1 | CSc1cnc(C(F)(F)F)[c]n1 + [H] | 456.0 |
| formyl | O=Cc1cnc(C(F)(F)F)cn1 | O=Cc1cnc(C(F)(F)F)[c]n1 + [H] | 456.3 |
| carbamoyl | NC(=O)c1cnc(C(F)(F)F)cn1 | NC(=O)c1cnc(C(F)(F)F)[c]n1 + [H] | 456.5 |
| mercapto | FC(F)(F)c1cnc(S)cn1 | FC(F)(F)c1[c]nc(S)cn1 + [H] | 457.0 |
| methoxy | COc1cnc(C(F)(F)F)cn1 | COc1cnc(C(F)(F)F)[c]n1 + [H] | 457.2 |
| bromo | FC(F)(F)c1cnc(Br)cn1 | FC(F)(F)c1[c]nc(Br)cn1 + [H] | 458.9 |
| chloro | FC(F)(F)c1cnc(Cl)cn1 | FC(F)(F)c1[c]nc(Cl)cn1 + [H] | 458.9 |
| cyano | N#Cc1cnc(C(F)(F)F)cn1 | N#Cc1cnc(C(F)(F)F)[c]n1 + [H] | 459.0 |
| hydroxy | Oc1cnc(C(F)(F)F)cn1 | Oc1cnc(C(F)(F)F)[c]n1 + [H] | 459.7 |
| methylsulfonyl | CS(=O)(=O)c1cnc(C(F)(F)F)cn1 | CS(=O)(=O)c1cnc(C(F)(F)F)[c]n1 + [H] | 460.1 |
| fluoro | Fc1cnc(C(F)(F)F)cn1 | Fc1cnc(C(F)(F)F)[c]n1 + [H] | 460.9 |
| carboxy | O=C(O)c1cnc(C(F)(F)F)cn1 | O=C(O)c1cnc(C(F)(F)F)[c]n1 + [H] | 462.3 |

| substituent | molecule | product | bond dissociation enthalpy (kJ/mol) |
| --- | --- | --- | --- |
| isopropenyl | C=C(C)CC(=O)CC(O)CO | C=C(C)C[C]=O + [CH2]C(O)CO | 358.0 |
| trimethylsilyl | C[Si](C)(C)CC(=O)CC(O)CO | C[Si](C)(C)C[C]=O + [CH2]C(O)CO | 363.0 |
| H | CC(=O)CC(O)CO | C[C]=O + [CH2]C(O)CO | 363.0 |
| 4-nitrophenyl | O=C(Cc1ccc([N+](=O)[O-])cc1)CC(O)CO | O=[C]Cc1ccc([N+](=O)[O-])cc1 + [CH2]C(O)CO | 365.8 |
| acetoxy | CC(=O)OCC(=O)CC(O)CO | CC(=O)OC[C]=O + [CH2]C(O)CO | 366.0 |
| nitro | O=C(CC(O)CO)C[N+](=O)[O-] | O=[C]C[N+](=O)[O-] + [CH2]C(O)CO | 367.1 |

| substituent | molecule | product | bond dissociation enthalpy (kJ/mol) |
| --- | --- | --- | --- |
| amino | CS(=O)(=O)CC#CCN | [CH2]S(C)(=O)=O + [C]#CCN | 525.1 |
| H | CC#CCS(C)(=O)=O | [C]#CC + [CH2]S(C)(=O)=O | 526.7 |
| hydroxy | CS(=O)(=O)CC#CCO | [CH2]S(C)(=O)=O + [C]#CCO | 528.1 |
| ethyl | CCCC#CCS(C)(=O)=O | [C]#CCCC + [CH2]S(C)(=O)=O | 528.8 |
| methoxy | COCC#CCS(C)(=O)=O | [C]#CCOC + [CH2]S(C)(=O)=O | 528.9 |
| isopropyl | CC(C)CC#CCS(C)(=O)=O | [C]#CCC(C)C + [CH2]S(C)(=O)=O | 530.1 |
| cyclopropyl | CS(=O)(=O)CC#CCC1CC1 | [CH2]S(C)(=O)=O + [C]#CCC1CC1 | 530.5 |
| mercapto | CS(=O)(=O)CC#CCS | [CH2]S(C)(=O)=O + [C]#CCS | 531.0 |
| vinyl | C=CCC#CCS(C)(=O)=O | [C]#CCC=C + [CH2]S(C)(=O)=O | 531.4 |
| bromo | CS(=O)(=O)CC#CCBr | [CH2]S(C)(=O)=O + [C]#CCBr | 531.4 |
| trifluoromethyl | CS(=O)(=O)CC#CCC(F)(F)F | [CH2]S(C)(=O)=O + [C]#CCC(F)(F)F | 531.5 |
| formyl | CS(=O)(=O)CC#CCC=O | [CH2]S(C)(=O)=O + [C]#CCC=O | 533.1 |
| acetyl | CC(=O)CC#CCS(C)(=O)=O | [C]#CCC(C)=O + [CH2]S(C)(=O)=O | 533.3 |
| aminomethyl | CS(=O)(=O)CC#CCCN | [CH2]S(C)(=O)=O + [C]#CCCN | 534.3 |
| phenyl | CS(=O)(=O)CC#CCc1ccccc1 | [CH2]S(C)(=O)=O + [C]#CCc1ccccc1 | 534.4 |
| hydroxymethyl | CS(=O)(=O)CC#CCCO | [CH2]S(C)(=O)=O + [C]#CCCO | 535.5 |
| carboxy | CS(=O)(=O)CC#CCC(=O)O | [CH2]S(C)(=O)=O + [C]#CCC(=O)O | 536.9 |
| methoxycarbonyl | COC(=O)CC#CCS(C)(=O)=O | [C]#CCC(=O)OC + [CH2]S(C)(=O)=O | 537.7 |
| acetoxy | CC(=O)OCC#CCS(C)(=O)=O | [C]#CCOC(C)=O + [CH2]S(C)(=O)=O | 538.0 |
| nitro | CS(=O)(=O)CC#CC[N+](=O)[O-] | [CH2]S(C)(=O)=O + [C]#CC[N+](=O)[O-] | 538.3 |